Bonds broken and formed (calculated, gas phase, 298.15 K, bond dissociation enthalpies in kJ/mol, ±2 kJ/mol):

COC(=O)CN=CCSC + C (methane) -> CSCC=NCC(C)=O + CO (methanol); broken C-O in COC(=O)CN=CCSC 419.4, C-H in C (methane) 438.0; formed C-C in CSCC=NCC(C)=O 355.3, O-H in CO (methanol) 438.1; ΔH 857.4 - 793.4 = 64.0 kJ/mol

C=CCc1cccc(C(C)=O)c1 + N (ammonia) -> C=CCc1cccc(N)c1 + CC=O (acetaldehyde); broken C-C in C=CCc1cccc(C(C)=O)c1 409.2, N-H in N (ammonia) 448.6; formed C-N in C=CCc1cccc(N)c1 435.0, C-H in CC=O (acetaldehyde) 372.9; ΔH 857.8 - 807.9 = 49.9 kJ/mol

C=CC(C(C)=O)S(C)=O + CCl (chloromethane) -> C=CC (propene) + CC(=O)C(Cl)S(C)=O; broken C-C in C=CC(C(C)=O)S(C)=O 399.8, C-Cl in CCl (chloromethane) 349.7; formed C-C in C=CC (propene) 423.0, C-Cl in CC(=O)C(Cl)S(C)=O 311.8; ΔH 749.5 - 734.8 = 14.7 kJ/mol